Conformers of C=CCC(=C)/C=C/N(C)C (computed, gas phase, atoms numbered as in the SMILES, hydrogens last, ±0.1 kcal/mol)

| conformer | shape | relative energy (kcal/mol) |
| --- | --- | --- |
| 1 | C1-C2-C3-C4 133°; C2-C3-C4-C5 108°; C3-C4-C6-C7 -2°; C6-C7-N8-C9 -148° | 0.00 |
| 2 | C1-C2-C3-C4 -117°; C2-C3-C4-C5 9°; C3-C4-C6-C7 0°; C6-C7-N8-C9 9° | 0.40 |
| 3 | C1-C2-C3-C4 -125°; C2-C3-C4-C5 104°; C3-C4-C6-C7 -2°; C6-C7-N8-C9 9° | 0.69 |
| 4 | C1-C2-C3-C4 120°; C2-C3-C4-C5 117°; C3-C4-C6-C7 148°; C6-C7-N8-C9 6° | 2.01 |
| 5 | C1-C2-C3-C4 118°; C2-C3-C4-C5 -12°; C3-C4-C6-C7 144°; C6-C7-N8-C9 7° | 2.17 |